Calculated conformers of CN([C@@H]1CCN(CN)[C@@H]2CCS[C@H]21)C1(NO)CC1 (gas phase, atoms numbered as in the SMILES, hydrogens last, from a machine-learned potential, ±0.004 eV)

conformer: shape | energy above the lowest (eV)
1: C1-N2-C3-C4 48°; C5-N6-C7-N8 68°; N6-C7-N8-H29 161°; C1-N2-C14-N15 155°; N2-C14-N15-O16 -73°; N2 on C3 equatorial; C7 on N6 equatorial; C10 on C9 equatorial; S12 on C13 equatorial | 0.000
2: C1-N2-C3-C4 89°; C5-N6-C7-N8 64°; N6-C7-N8-H29 97°; C1-N2-C14-N15 -120°; N2-C14-N15-O16 48°; N2 on C3 equatorial; C7 on N6 equatorial; C10 on C9 equatorial; S12 on C13 equatorial; hydrogen bond O16-H···N2 2.14 Å | 0.031
3: C1-N2-C3-C4 84°; C5-N6-C7-N8 -154°; N6-C7-N8-H29 63°; C1-N2-C14-N15 -90°; N2-C14-N15-O16 -50°; N2 on C3 equatorial; C7 on N6 equatorial; C10 on C9 equatorial; S12 on C13 equatorial; hydrogen bond O16-H···N2 2.14 Å | 0.036
4: C1-N2-C3-C4 53°; C5-N6-C7-N8 64°; N6-C7-N8-H29 87°; C1-N2-C14-N15 87°; N2-C14-N15-O16 172°; N2 on C3 equatorial; C7 on N6 equatorial; C10 on C9 equatorial; S12 on C13 equatorial | 0.080
5: C1-N2-C3-C4 -153°; C5-N6-C7-N8 68°; N6-C7-N8-H29 161°; C1-N2-C14-N15 122°; N2-C14-N15-O16 -169°; N2 on C3 equatorial; C7 on N6 equatorial; C10 on C9 equatorial; S12 on C13 equatorial | 0.163